**Calculated electron affinities of radicals (isolated molecules, 298.15 K, ±0.7 kcal/mol)**

radical	anion	electron affinity (kcal/mol)
[O]C(=O)c1cccc(OCCc2ccccc2)c1	O=C([O-])c1cccc(OCCc2ccccc2)c1	86.1